Calculated tautomers (gas phase, 298.15 K, from a machine-learned potential, ±1.5 kJ/mol)

tautomer A,tautomer B,ΔH (A to B) (kJ/mol),ΔG (A to B) (kJ/mol)
CC(=O)CC(S)N=O,C=C(O)CC(=S)NO,-36,-30
CC(=O)CC(S)N=O,CC(O)=CC(S)=NO,-51,-47
CC(=O)CC(S)N=O,CC(=O)CC(=S)NO,-88,-85
CC(=O)CC(S)N=O,C=C(O)CC(S)N=O,51,52